**Tautomers, computed (gas phase, 298.15 K, machine-learned potential, ±0.016 eV)**

tautomer A: tautomer B, ΔH (A to B) (eV), ΔG (A to B) (eV), B at equilibrium (%)
- CS(=O)C1CC=C1O: CS(=O)C1CCC1=O, -0.532, -0.553, >99
- CS(=O)C1=C(O)CC1: CS(=O)C1CCC1=O, -0.473, -0.477, >99
- N=C(O)c1ccsn1: NC(=O)c1ccsn1, -0.535, -0.564, >99
- NCc1ccnc(=S)[nH]1: NCc1ccnc(S)n1, -0.244, -0.257, >99
- NCc1cc[nH]c(=S)n1: NCc1ccnc(S)n1, -0.255, -0.249, >99
- C#CC=C(O)C=O: C#CCC(=O)C=O, 0.166, 0.123, <1